# Geometry, computed (gas phase, Å, at the energy minimum)

37
C14H17ClN2O3
H 1.259 -1.394 1.151
H -3.282 -4.093 0.195
H 0.680 3.487 0.577
C 2.706 0.098 1.758
H -0.911 0.112 -2.351
H 2.929 -1.931 1.089
Cl 2.851 2.582 -0.981
C -4.237 -1.042 -0.345
H 1.305 0.662 -1.937
H -0.085 -1.438 -2.063
C 0.496 1.646 1.758
H 3.777 0.260 1.612
C 2.319 -0.713 -0.584
O -0.730 2.535 -1.553
H -0.109 0.746 1.695
C -0.696 -0.656 -1.602
H 2.090 -1.580 -1.206
H -5.136 -0.454 -0.206
H -1.166 -3.223 -0.763
H 3.317 -0.367 -0.864
H 2.563 -0.121 2.818
O -1.882 2.372 0.279
H -3.102 0.583 -1.177
C 1.989 1.391 1.413
C -3.209 -3.060 -0.121
O 0.005 -0.064 -0.514
C 2.273 -1.083 0.895
C -3.101 -0.461 -0.894
H 0.284 2.192 2.671
N -0.833 2.432 -0.339
H 2.569 2.243 1.768
N -4.308 -2.319 0.040
C 0.425 2.437 0.449
C 1.305 0.385 -0.881
C -1.962 -1.242 -1.057
C 1.634 1.652 -0.073
C -2.025 -2.572 -0.658
SMILES: O=[N+]([O-])[C@H]1C[C@H]2CCC[C@@H](OCc3ccncc3)[C@]21Cl